Computed conformers (gas phase, atoms numbered as in the SMILES, hydrogens last, machine-learned potential, ±0.4 kJ/mol)

CO/C(CC(C)(C)C)=N/CC1CC1

conformer,shape,relative energy (kJ/mol)
1,C1-O2-C3-C4 -179°; O2-C3-C4-C5 86°; C3-C4-C5-C6 -58°; C3-N9-C10-C11 -120°; N9-C10-C11-C12 157°,0.0
2,C1-O2-C3-C4 -179°; O2-C3-C4-C5 80°; C3-C4-C5-C6 61°; C3-N9-C10-C11 158°; N9-C10-C11-C12 35°,1.2
3,C1-O2-C3-C4 180°; O2-C3-C4-C5 78°; C3-C4-C5-C6 58°; C3-N9-C10-C11 177°; N9-C10-C11-C12 -36°,1.3
4,C1-O2-C3-C4 -180°; O2-C3-C4-C5 78°; C3-C4-C5-C6 179°; C3-N9-C10-C11 180°; N9-C10-C11-C12 83°,3.9

C=C/C=C(/OC(C)=O)C(=O)CC=C

conformer,shape,relative energy (kJ/mol)
1,C1-C2-C3-C4 180°; C3-C4-O5-C6 110°; C4-O5-C6-C7 180°; C3-C4-C9-O10 -13°; C4-C9-C11-C12 -167°,0.0
2,C1-C2-C3-C4 179°; C3-C4-O5-C6 -108°; C4-O5-C6-C7 180°; C3-C4-C9-O10 11°; C4-C9-C11-C12 174°,1.0
3,C1-C2-C3-C4 180°; C3-C4-O5-C6 65°; C4-O5-C6-C7 173°; C3-C4-C9-O10 3°; C4-C9-C11-C12 72°,2.2
4,C1-C2-C3-C4 180°; C3-C4-O5-C6 -116°; C4-O5-C6-C7 178°; C3-C4-C9-O10 21°; C4-C9-C11-C12 69°,4.6

C=C/C=C(\OC(C)=O)C(=O)CC=C

conformer,shape,relative energy (kJ/mol)
1,C1-C2-C3-C4 -179°; C3-C4-O5-C6 116°; C4-O5-C6-C7 166°; C3-C4-C9-O10 176°; C4-C9-C11-C12 -77°,0.0
2,C1-C2-C3-C4 -180°; C3-C4-O5-C6 120°; C4-O5-C6-C7 166°; C3-C4-C9-O10 170°; C4-C9-C11-C12 -175°,1.2
3,C1-C2-C3-C4 179°; C3-C4-O5-C6 122°; C4-O5-C6-C7 166°; C3-C4-C9-O10 168°; C4-C9-C11-C12 84°,3.3
4,C1-C2-C3-C4 179°; C3-C4-O5-C6 -103°; C4-O5-C6-C7 -179°; C3-C4-C9-O10 2°; C4-C9-C11-C12 176°,4.8
5,C1-C2-C3-C4 179°; C3-C4-O5-C6 -107°; C4-O5-C6-C7 -179°; C3-C4-C9-O10 7°; C4-C9-C11-C12 72°,8.6

CN(C)C(=O)CCC(=O)c1ccc(Cl)cc1

conformer,shape,relative energy (kJ/mol)
1,C1-N2-C4-O5 174°; N2-C4-C6-C7 170°; C4-C6-C7-C8 -69°; C6-C7-C8-O9 -14°; C7-C8-C10-C11 3°,0.0
2,C1-N2-C4-O5 -6°; N2-C4-C6-C7 -177°; C4-C6-C7-C8 68°; C6-C7-C8-O9 43°; C7-C8-C10-C11 31°,0.5
3,C1-N2-C4-O5 179°; N2-C4-C6-C7 -178°; C4-C6-C7-C8 69°; C6-C7-C8-O9 43°; C7-C8-C10-C11 -149°,0.7
4,C1-N2-C4-O5 171°; N2-C4-C6-C7 -180°; C4-C6-C7-C8 -179°; C6-C7-C8-O9 0°; C7-C8-C10-C11 -180°,1.5

CC(=O)Oc1ccc(S)cn1

conformer,shape,relative energy (kJ/mol)
1,C1-C2-O4-C5 -179°; C2-O4-C5-C6 -56°; C7-C8-S9-H17 175°,0.0
2,C1-C2-O4-C5 -178°; C2-O4-C5-C6 -71°; C7-C8-S9-H17 44°,1.2
3,C1-C2-O4-C5 21°; C2-O4-C5-C6 -137°; C7-C8-S9-H17 177°,11.7
4,C1-C2-O4-C5 -25°; C2-O4-C5-C6 141°; C7-C8-S9-H17 53°,12.5

18
CC(=O)Oc1ccc(S)cn1 conformer 1, 0.0 kJ/mol
C -1.9399 2.0768 -2.3464
C -0.9218 1.6554 -1.3335
O -0.0844 2.3526 -0.8353
O -1.0831 0.3325 -1.0405
C -0.2385 -0.2418 -0.1057
C 1.1425 -0.2004 -0.2623
C 1.9125 -0.8634 0.6744
C 1.2815 -1.5430 1.7180
S 2.2694 -2.3976 2.8981
C -0.1077 -1.5151 1.7642
N -0.8591 -0.8698 0.8680
H -1.8104 3.1292 -2.5692
H -2.9374 1.8912 -1.9554
H -1.8235 1.4816 -3.2496
H 1.5906 0.3423 -1.0789
H 2.9910 -0.8536 0.5985
H 1.2628 -2.7477 3.7043
H -0.6445 -2.0292 2.5514

18
CC(=O)Oc1ccc(S)cn1 conformer 2, 1.2 kJ/mol
C -2.6824 2.3551 0.8807
C -1.9143 1.1805 0.3625
O -2.3687 0.2089 -0.1707
O -0.5785 1.3628 0.5804
C 0.2698 0.3746 0.1087
C 0.3022 -0.8676 0.7328
C 1.2245 -1.7886 0.2745
C 2.0496 -1.4435 -0.7977
S 3.2979 -2.5200 -1.4354
C 1.9129 -0.1742 -1.3460
N 1.0396 0.7329 -0.8932
H -2.3306 3.2609 0.3921
H -2.5042 2.4653 1.9484
H -3.7385 2.2072 0.6889
H -0.3691 -1.0890 1.5478
H 1.3088 -2.7607 0.7394
H 2.5547 -3.6315 -1.4285
H 2.5264 0.1269 -2.1848

18
CC(=O)Oc1ccc(S)cn1 conformer 3, 11.7 kJ/mol
C -0.6636 0.8192 -2.4734
C 0.8377 0.8460 -2.4487
O 1.5294 1.0073 -3.4072
O 1.4583 0.7533 -1.2189
C 0.8148 0.2203 -0.1350
C 0.9559 0.8847 1.0806
C 0.3736 0.3177 2.1976
C -0.3285 -0.8829 2.0646
S -1.0690 -1.5993 3.4919
C -0.3999 -1.4551 0.7998
N 0.1681 -0.9181 -0.2845
H -1.0883 1.3128 -1.6021
H -0.9833 1.3131 -3.3844
H -1.0062 -0.2118 -2.4743
H 1.5080 1.8105 1.1286
H 0.4569 0.8003 3.1617
H -1.6371 -2.6297 2.8580
H -0.9267 -2.3884 0.6457

18
CC(=O)Oc1ccc(S)cn1 conformer 4, 12.5 kJ/mol
C 1.7211 -1.9721 -0.9280
C 2.0434 -0.7181 -1.6883
O 2.7619 -0.6655 -2.6384
O 1.5400 0.4744 -1.1990
C 0.4161 0.5062 -0.4240
C 0.4093 1.4047 0.6427
C -0.7376 1.4850 1.4073
C -1.8386 0.6940 1.0674
S -3.3328 0.6735 2.0139
C -1.7187 -0.1521 -0.0268
N -0.6060 -0.2521 -0.7649
H 0.7802 -2.3786 -1.2881
H 1.6211 -1.7835 0.1381
H 2.5206 -2.6806 -1.1163
H 1.2869 1.9952 0.8559
H -0.7835 2.1444 2.2624
H -3.5308 1.9963 2.0158
H -2.5526 -0.7715 -0.3296

FC(F)(F)Oc1ccccc1CCCc1cnnc2cnccc12

conformer,shape,relative energy (kJ/mol)
1,F1-C2-O5-C6 -66°; C2-O5-C6-C7 80°; C10-C11-C12-C13 114°; C11-C12-C13-C14 -53°; C12-C13-C14-C15 76°,0.0
2,F1-C2-O5-C6 57°; C2-O5-C6-C7 79°; C10-C11-C12-C13 106°; C11-C12-C13-C14 171°; C12-C13-C14-C15 -63°,0.1
3,F1-C2-O5-C6 -175°; C2-O5-C6-C7 -11°; C10-C11-C12-C13 106°; C11-C12-C13-C14 -61°; C12-C13-C14-C15 170°,0.8
4,F1-C2-O5-C6 -65°; C2-O5-C6-C7 80°; C10-C11-C12-C13 80°; C11-C12-C13-C14 63°; C12-C13-C14-C15 178°,3.7